**Calculated acidities (isolated molecules, 298.15 K, machine-learned potential, ±0.019 eV)**

**OCC=NO**

ion formed	atom	deprotonation enthalpy (eV)
[O-]N=CCO	O	15.278

**CC(C#N)CCO**

ion formed	atom	deprotonation enthalpy (eV)
CC(C#N)CC[O-]	O	15.788
C[C-](C#N)CCO	C	16.208

**CN(C)C(=O)CCC=O**

ion formed	atom	deprotonation enthalpy (eV)
CN(C)C(=O)C[CH-]C=O	C	15.327
CN(C)C(=O)[CH-]CC=O	C	15.809